**Effects of one substituent (computed, gas phase, 298.15 K, machine-learned potential, ±2 kJ/mol)**

**Bond dissociation enthalpy**

substituent: molecule, product, bond dissociation enthalpy (kJ/mol)
- H: CNC(=O)CP(C)(C)=O, [CH2]NC(=O)CP(C)(C)=O + [H], 390.0
- dimethylamino: CN(C)CNC(=O)CP(C)(C)=O, CN(C)[CH]NC(=O)CP(C)(C)=O + [H], 384.4
- mercapto: CP(C)(=O)CC(=O)NCS, CP(C)(=O)CC(=O)N[CH]S + [H], 387.8
- methyl: CCNC(=O)CP(C)(C)=O, C[CH]NC(=O)CP(C)(C)=O + [H], 387.5
- bromo: CP(C)(=O)CC(=O)NCBr, CP(C)(=O)CC(=O)N[CH]Br + [H], 405.5
- hydroxymethyl: CP(C)(=O)CC(=O)NCCO, CP(C)(=O)CC(=O)N[CH]CO + [H], 405.2
- nitro: CP(C)(=O)CC(=O)NC[N+](=O)[O-], CP(C)(=O)CC(=O)N[CH][N+](=O)[O-] + [H], 399.0
- vinyl: C=CCNC(=O)CP(C)(C)=O, C=C[CH]NC(=O)CP(C)(C)=O + [H], 328.5

**Diels-Alder reaction with 1,3-butadiene with C=CC=C**

substituent: molecule, product, reaction enthalpy (kJ/mol)
- dihydroxyboryl: C=CC(OC=N)B(O)O, N=COC(B(O)O)C1CC=CCC1, -167.2
- dimethylphosphino: C=CC(OC=N)P(C)C, CP(C)C(OC=N)C1CC=CCC1, -165.2
- 4-aminophenyl: C=CC(OC=N)c1ccc(N)cc1, N=COC(c1ccc(N)cc1)C1CC=CCC1, -173.7
- methyl: C=CC(C)OC=N, CC(OC=N)C1CC=CCC1, -170.4
- dimethylamino: C=CC(OC=N)N(C)C, CN(C)C(OC=N)C1CC=CCC1, -171.6
- 4-chlorophenyl: C=CC(OC=N)c1ccc(Cl)cc1, N=COC(c1ccc(Cl)cc1)C1CC=CCC1, -174.4
- difluoromethyl: C=CC(OC=N)C(F)F, N=COC(C(F)F)C1CC=CCC1, -168.1
- chloromethyl: C=CC(CCl)OC=N, N=COC(CCl)C1CC=CCC1, -172.5
- trifluoromethyl: C=CC(OC=N)C(F)(F)F, N=COC(C1CC=CCC1)C(F)(F)F, -170.7
- 4-methylphenyl: C=CC(OC=N)c1ccc(C)cc1, Cc1ccc(C(OC=N)C2CC=CCC2)cc1, -174.5
- vinyl: C=CC(C=C)OC=N, C=CC(OC=N)C1CC=CCC1, -173.0
- carboxy: C=CC(OC=N)C(=O)O, N=COC(C(=O)O)C1CC=CCC1, -174.3
- methylsulfonyl: C=CC(OC=N)S(C)(=O)=O, CS(=O)(=O)C(OC=N)C1CC=CCC1, -169.3
- trimethylsilyl: C=CC(OC=N)[Si](C)(C)C, C[Si](C)(C)C(OC=N)C1CC=CCC1, -161.5
- bromo: C=CC(Br)OC=N, N=COC(Br)C1CC=CCC1, -172.1
- chloro: C=CC(Cl)OC=N, N=COC(Cl)C1CC=CCC1, -175.5
- hydroxymethyl: C=CC(CO)OC=N, N=COC(CO)C1CC=CCC1, -166.3
- acetamido: C=CC(NC(C)=O)OC=N, CC(=O)NC(OC=N)C1CC=CCC1, -177.4
- H: C=CCOC=N, N=COCC1CC=CCC1, -171.8
- methoxycarbonyl: C=CC(OC=N)C(=O)OC, COC(=O)C(OC=N)C1CC=CCC1, -174.2
- 4-pyridyl: C=CC(OC=N)c1ccncc1, N=COC(c1ccncc1)C1CC=CCC1, -175.4
- 4-(trifluoromethyl)phenyl: C=CC(OC=N)c1ccc(C(F)(F)F)cc1, N=COC(c1ccc(C(F)(F)F)cc1)C1CC=CCC1, -175.1
- phenoxy: C=CC(OC=N)Oc1ccccc1, N=COC(Oc1ccccc1)C1CC=CCC1, -176.0
- cyclobutyl: C=CC(OC=N)C1CCC1, N=COC(C1CC=CCC1)C1CCC1, -170.0
- ethynyl: C#CC(C=C)OC=N, C#CC(OC=N)C1CC=CCC1, -175.6
- amino: C=CC(N)OC=N, N=COC(N)C1CC=CCC1, -165.3
- acetyl: C=CC(OC=N)C(C)=O, CC(=O)C(OC=N)C1CC=CCC1, -170.0
- isopropyl: C=CC(OC=N)C(C)C, CC(C)C(OC=N)C1CC=CCC1, -167.2
- propynyl: C=CC(C#CC)OC=N, CC#CC(OC=N)C1CC=CCC1, -175.4
- 4-fluorophenyl: C=CC(OC=N)c1ccc(F)cc1, N=COC(c1ccc(F)cc1)C1CC=CCC1, -174.2
- 4-methoxyphenyl: C=CC(OC=N)c1ccc(OC)cc1, COc1ccc(C(OC=N)C2CC=CCC2)cc1, -174.1
- 2-thienyl: C=CC(OC=N)c1cccs1, N=COC(c1cccs1)C1CC=CCC1, -175.3
- fluoromethyl: C=CC(CF)OC=N, N=COC(CF)C1CC=CCC1, -171.4
- cyanomethyl: C=CC(CC#N)OC=N, N#CCC(OC=N)C1CC=CCC1, -172.6
- silyl: C=CC([SiH3])OC=N, N=COC([SiH3])C1CC=CCC1, -169.0
- formyl: C=CC(C=O)OC=N, N=COC(C=O)C1CC=CCC1, -168.3
- acetoxy: C=CC(OC=N)OC(C)=O, CC(=O)OC(OC=N)C1CC=CCC1, -176.7
- hydroxy: C=CC(O)OC=N, N=COC(O)C1CC=CCC1, -177.0
- trifluoromethoxy: C=CC(OC=N)OC(F)(F)F, N=COC(OC(F)(F)F)C1CC=CCC1, -180.6
- tert-butyl: C=CC(OC=N)C(C)(C)C, CC(C)(C)C(OC=N)C1CC=CCC1, -154.6